**Reaction energies, computed (gas phase, 298.15 K, from a machine-learned potential, ±3 kJ/mol)**

{"reaction": "CSc1ccc2cc(CN)oc2c1 + chlorine (ClCl) = CSc1ccc2cc(CN)oc2c1Cl + hydrogen chloride (Cl)", "type": "chlorination of the aromatic ring", "heat_of_reaction_kj_per_mol": -114, "gibbs_energy_of_reaction_kj_per_mol": -111}
{"reaction": "CSc1ccc2cc(CN)oc2c1 + nitric acid (O[N+](=O)[O-]) = CSc1ccc2cc(CN)oc2c1[N+](=O)[O-] + water (O)", "type": "nitration of the aromatic ring with nitric acid", "heat_of_reaction_kj_per_mol": -97, "gibbs_energy_of_reaction_kj_per_mol": -91}
{"reaction": "CSc1ccc2cc(CN)oc2c1 + methane (C) = methylamine (CN) + CSc1ccc2cc(C)oc2c1", "type": "exchange of groups with methane", "heat_of_reaction_kj_per_mol": 15, "gibbs_energy_of_reaction_kj_per_mol": 7}
{"reaction": "CSc1ccc2cc(CN)oc2c1 + hydrogen peroxide (OO) = CS(=O)c1ccc2cc(CN)oc2c1 + water (O)", "type": "oxidation of the sulfur atom with hydrogen peroxide", "heat_of_reaction_kj_per_mol": -218, "gibbs_energy_of_reaction_kj_per_mol": -210}
{"reaction": "CSc1ccc2cc(CN)oc2c1 + chlorine (ClCl) = CSc1ccc2cc(C(N)Cl)oc2c1 + hydrogen chloride (Cl)", "type": "chlorination of a saturated carbon", "heat_of_reaction_kj_per_mol": -139, "gibbs_energy_of_reaction_kj_per_mol": -134}
{"reaction": "CSc1ccc2cc(CN)oc2c1 + chlorine (ClCl) = NCc1cc2ccc(SCCl)cc2o1 + hydrogen chloride (Cl)", "type": "chlorination of a saturated carbon", "heat_of_reaction_kj_per_mol": -116, "gibbs_energy_of_reaction_kj_per_mol": -111}
{"reaction": "CSc1ccc2cc(CN)oc2c1 + nitric acid (O[N+](=O)[O-]) = CSc1cc([N+](=O)[O-])c2cc(CN)oc2c1 + water (O)", "type": "nitration of the aromatic ring with nitric acid", "heat_of_reaction_kj_per_mol": -131, "gibbs_energy_of_reaction_kj_per_mol": -123}
{"reaction": "CSc1ccc2cc(CN)oc2c1 + chlorine (ClCl) = CSc1cc2oc(CN)cc2cc1Cl + hydrogen chloride (Cl)", "type": "chlorination of the aromatic ring", "heat_of_reaction_kj_per_mol": -117, "gibbs_energy_of_reaction_kj_per_mol": -114}
{"reaction": "CSc1ccc2cc(Cl)oc2c1 + chlorine (ClCl) = ClCSc1ccc2cc(Cl)oc2c1 + hydrogen chloride (Cl)", "type": "chlorination of a saturated carbon", "heat_of_reaction_kj_per_mol": -111, "gibbs_energy_of_reaction_kj_per_mol": -108}
{"reaction": "CSc1ccc2cc(Cl)oc2c1 + chlorine (ClCl) = CSc1cc(Cl)c2cc(Cl)oc2c1 + hydrogen chloride (Cl)", "type": "chlorination of the aromatic ring", "heat_of_reaction_kj_per_mol": -122, "gibbs_energy_of_reaction_kj_per_mol": -120}
{"reaction": "CSc1ccc2cc(Cl)oc2c1 + nitric acid (O[N+](=O)[O-]) = CSc1ccc2c([N+](=O)[O-])c(Cl)oc2c1 + water (O)", "type": "nitration of the aromatic ring with nitric acid", "heat_of_reaction_kj_per_mol": -103, "gibbs_energy_of_reaction_kj_per_mol": -97}
{"reaction": "CSc1ccc2cc(Cl)oc2c1 + hydrogen peroxide (OO) = CS(=O)c1ccc2cc(Cl)oc2c1 + water (O)", "type": "oxidation of the sulfur atom with hydrogen peroxide", "heat_of_reaction_kj_per_mol": -213, "gibbs_energy_of_reaction_kj_per_mol": -207}
{"reaction": "CSc1ccc2cc(Cl)oc2c1 + nitric acid (O[N+](=O)[O-]) = CSc1cc2oc(Cl)cc2cc1[N+](=O)[O-] + water (O)", "type": "nitration of the aromatic ring with nitric acid", "heat_of_reaction_kj_per_mol": -103, "gibbs_energy_of_reaction_kj_per_mol": -97}
{"reaction": "CSc1ccc2cc(Cl)oc2c1 + chlorine (ClCl) = CSc1ccc2c(Cl)c(Cl)oc2c1 + hydrogen chloride (Cl)", "type": "chlorination of the aromatic ring", "heat_of_reaction_kj_per_mol": -109, "gibbs_energy_of_reaction_kj_per_mol": -107}